**Conformers, calculated (isolated molecules, atoms numbered as in the SMILES, hydrogens last, from a machine-learned potential, ±0.4 kJ/mol)**

**c1ccc2nc(CN[C@@H]3CN[C@H]4Cc5c[nH]nc5[C@H]43)ncc2c1**

| conformer | shape | relative energy (kJ/mol) |
| --- | --- | --- |
| 1 | N5-C6-C7-N8 -139°; C6-C7-N8-C9 -168°; C7-N8-C9-C10 -79° | 0.00 |
| 2 | N5-C6-C7-N8 136°; C6-C7-N8-C9 172°; C7-N8-C9-C10 -172° | 1.41 |
| 3 | N5-C6-C7-N8 -24°; C6-C7-N8-C9 -73°; C7-N8-C9-C10 -155° | 2.67 |
| 4 | N5-C6-C7-N8 11°; C6-C7-N8-C9 72°; C7-N8-C9-C10 -170° | 2.96 |
| 5 | N5-C6-C7-N8 -13°; C6-C7-N8-C9 -93°; C7-N8-C9-C10 166° | 3.89 |

**C1CS[C@@]23CNC[C@@H]2C[C@@H]3C1**

| conformer | shape | relative energy (kJ/mol) |
| --- | --- | --- |
| 1 | C5 on C4 axial; C8 on C4 equatorial; C9 on C10 equatorial | 0.00 |
| 2 | C5 on C4 axial; C8 on C4 equatorial; C9 on C10 equatorial | 3.53 |
| 3 | C5 on C4 axial; C8 on C4 equatorial; C9 on C10 equatorial | 7.97 |

**C1CS[C@@]23CNC[C@H]2C[C@@H]3C1**

| conformer | shape | relative energy (kJ/mol) |
| --- | --- | --- |
| 1 | differs in other angles | 0.00 |
| 2 | differs in other angles | 7.91 |

**C1CS[C@@]23CNC[C@H]2C[C@H]3C1**

| conformer | shape | relative energy (kJ/mol) |
| --- | --- | --- |
| 1 | C5 on C4 equatorial; C8 on C4 axial; C9 on C10 axial | 0.00 |
| 2 | C5 on C4 axial; C8 on C4 axial; C9 on C10 axial | 8.14 |
| 3 | differs in other angles | 10.07 |
| 4 | differs in other angles | 18.34 |